Computed geometry and vibrations (isolated molecules, Å, at the energy minimum)

**C(=N\[C@@H]1CCS[C@@H]2CCCC[C@@H]2CC1)/c1nnn[nH]1, C13H21N5S**

40
C(=N\[C@@H]1CCS[C@@H]2CCCC[C@@H]2CC1)/c1nnn[nH]1
C 2.109 -2.766 -0.197
N 0.944 -2.579 -0.667
C 0.250 -1.355 -0.265
C -0.981 -1.806 0.545
C -2.248 -0.957 0.512
S -2.243 0.652 1.359
C -0.570 1.313 1.073
C -0.322 2.431 2.093
C -1.077 3.714 1.780
C -0.709 4.197 0.384
C -1.011 3.116 -0.646
C -0.297 1.790 -0.365
C -0.707 0.802 -1.458
C -0.007 -0.561 -1.548
C 2.846 -3.966 -0.569
N 4.055 -4.304 -0.176
N 4.319 -5.492 -0.780
N 3.323 -5.871 -1.511
N 2.388 -4.920 -1.389
H 2.618 -2.080 0.482
H 0.924 -0.775 0.370
H -0.675 -1.969 1.581
H -1.264 -2.784 0.147
H -2.591 -0.841 -0.513
H -3.027 -1.504 1.043
H 0.106 0.508 1.338
H 0.751 2.647 2.079
H -0.563 2.064 3.092
H -2.154 3.535 1.833
H -0.840 4.472 2.527
H -1.251 5.110 0.136
H 0.358 4.442 0.357
H -2.088 2.927 -0.656
H -0.738 3.458 -1.646
H 0.787 1.965 -0.427
H -1.787 0.680 -1.392
H -0.533 1.296 -2.417
H -0.570 -1.199 -2.234
H 0.973 -0.416 -2.009
H 1.503 -4.973 -1.864

Harmonic vibrations (cm^-1): 27, 39, 47, 58, 110, 113, 127, 141, 197, 207, 220, 241, 273, 304, 325, 342, 364, 390, 393, 438, 476, 487, 510, 536, 560, 621, 630, 682, 709, 737, 741, 749, 791, 823, 840, 855, 873, 890, 916, 934, 944, 966, 977, 1000, 1008, 1026, 1056, 1065, 1069, 1081, 1083, 1096, 1108, 1112, 1117, 1118, 1152, 1164, 1179, 1223, 1226, 1249, 1251, 1256, 1281, 1289, 1306, 1315, 1318, 1333, 1346, 1362, 1365, 1368, 1377, 1380, 1385, 1393, 1396, 1402, 1408, 1436, 1472, 1479, 1480, 1483, 1487, 1493, 1495, 1506, 1519, 1582, 1704, 2974, 3014, 3015, 3020, 3022, 3023, 3027, 3033, 3040, 3060, 3066, 3070, 3076, 3077, 3081, 3083, 3086, 3099, 3115, 3131, 3661
Zero-point energy: 904.3 kJ/mol
Entropy at 298.15 K (vibrations below 60 cm^-1 counted as 60): 558.0 J/(mol K)
Rotational constants (GHz): 0.854, 0.134, 0.129

**C(=N/[C@@H]1CCS[C@@H]2CCS[C@H]12)/[C@@H]1CC[C@@H]2CCCC[C@H]2C1, C18H29NS2**

50
C(=N/[C@@H]1CCS[C@@H]2CCS[C@H]12)/[C@@H]1CC[C@@H]2CCCC[C@H]2C1
C 1.061 -0.536 0.141
N 1.498 -0.524 -1.055
C 0.623 -0.904 -2.154
C 1.174 -2.192 -2.774
C 0.812 -2.382 -4.246
S -0.784 -1.653 -4.692
C -0.523 0.089 -4.215
C -0.113 0.977 -5.384
C 1.362 0.711 -5.636
S 2.131 0.619 -3.989
C 0.549 0.266 -3.130
C -0.320 -0.906 0.640
C -1.310 0.254 0.444
C -1.011 1.420 1.380
C -1.026 0.978 2.838
C -0.762 2.137 3.793
C -0.778 1.681 5.248
C 0.220 0.551 5.479
C -0.034 -0.607 4.521
C -0.017 -0.149 3.066
C -0.276 -1.316 2.115
H 1.785 -0.241 0.900
H -0.409 -1.085 -1.836
H 0.804 -3.032 -2.183
H 2.260 -2.172 -2.678
H 1.587 -1.971 -4.887
H 0.706 -3.439 -4.488
H -1.488 0.402 -3.814
H -0.250 2.022 -5.095
H -0.719 0.777 -6.268
H 1.840 1.510 -6.198
H 1.502 -0.227 -6.172
H 0.301 1.158 -2.552
H -0.672 -1.761 0.059
H -2.319 -0.117 0.647
H -1.294 0.586 -0.596
H -0.029 1.844 1.144
H -1.742 2.217 1.226
H -2.025 0.574 3.060
H 0.217 2.569 3.558
H -1.501 2.924 3.631
H -0.562 2.520 5.911
H -1.783 1.328 5.501
H 0.169 0.205 6.512
H 1.234 0.930 5.321
H 0.707 -1.396 4.669
H -1.014 -1.049 4.737
H 0.979 0.265 2.860
H -1.240 -1.765 2.378
H 0.481 -2.090 2.264

Harmonic vibrations (cm^-1): 10, 35, 38, 66, 86, 99, 136, 149, 171, 190, 194, 220, 246, 280, 302, 326, 334, 340, 344, 364, 387, 412, 425, 463, 468, 485, 497, 533, 554, 605, 632, 643, 656, 686, 701, 729, 766, 767, 794, 824, 849, 856, 867, 879, 892, 911, 930, 937, 938, 944, 972, 981, 997, 1006, 1015, 1026, 1034, 1048, 1055, 1067, 1072, 1075, 1082, 1103, 1118, 1141, 1150, 1159, 1160, 1177, 1180, 1182, 1189, 1198, 1219, 1243, 1249, 1264, 1277, 1286, 1288, 1291, 1298, 1306, 1315, 1317, 1324, 1334, 1340, 1345, 1346, 1356, 1370, 1374, 1377, 1385, 1388, 1390, 1394, 1396, 1404, 1410, 1432, 1470, 1480, 1482, 1488, 1489, 1489, 1493, 1496, 1499, 1500, 1507, 1698, 2965, 2984, 3006, 3007, 3012, 3014, 3016, 3017, 3020, 3022, 3035, 3041, 3044, 3047, 3055, 3058, 3060, 3062, 3064, 3066, 3073, 3074, 3074, 3078, 3092, 3095, 3102, 3124, 3129
Zero-point energy: 1174.7 kJ/mol
Entropy at 298.15 K (vibrations below 60 cm^-1 counted as 60): 595.1 J/(mol K)
Rotational constants (GHz): 0.674, 0.107, 0.104

**C(=N/[C@@H]1CCc2ncccc2C1)/c1ccc2ccccc2c1, C20H18N2**

40
C(=N/[C@@H]1CCc2ncccc2C1)/c1ccc2ccccc2c1
C -2.474 -0.016 -0.463
N -1.920 0.077 -1.607
C -0.488 0.279 -1.732
C -0.197 1.689 -2.235
C 1.305 1.927 -2.266
C 2.066 0.802 -2.918
N 3.337 1.072 -3.245
C 4.065 0.103 -3.795
C 3.575 -1.174 -4.042
C 2.261 -1.447 -3.699
C 1.475 -0.450 -3.126
C 0.040 -0.719 -2.755
C -1.888 0.090 0.897
C -0.935 1.081 1.254
C -0.440 1.146 2.529
C -0.860 0.227 3.522
C -0.353 0.266 4.844
C -0.787 -0.633 5.784
C -1.750 -1.609 5.446
C -2.260 -1.667 4.175
C -1.827 -0.753 3.182
C -2.334 -0.784 1.862
H -3.542 -0.233 -0.474
H 0.044 0.121 -0.786
H -0.628 1.791 -3.234
H -0.688 2.429 -1.602
H 1.552 2.853 -2.784
H 1.684 2.037 -1.245
H 5.086 0.359 -4.047
H 4.210 -1.928 -4.485
H 1.840 -2.430 -3.867
H -0.598 -0.657 -3.640
H -0.056 -1.736 -2.368
H -0.619 1.806 0.518
H 0.279 1.910 2.794
H 0.383 1.017 5.099
H -0.393 -0.596 6.790
H -2.084 -2.312 6.196
H -2.998 -2.414 3.912
H -3.084 -1.525 1.610

Harmonic vibrations (cm^-1): 14, 35, 44, 65, 116, 126, 144, 192, 205, 228, 274, 278, 347, 355, 380, 396, 405, 438, 466, 481, 495, 498, 522, 526, 578, 593, 618, 634, 646, 668, 732, 743, 752, 774, 782, 798, 800, 834, 850, 865, 875, 891, 909, 926, 940, 950, 963, 972, 976, 988, 996, 999, 1026, 1037, 1050, 1075, 1099, 1132, 1140, 1146, 1156, 1160, 1178, 1190, 1204, 1225, 1234, 1239, 1265, 1273, 1282, 1291, 1292, 1328, 1338, 1367, 1376, 1387, 1395, 1405, 1412, 1427, 1471, 1472, 1482, 1490, 1493, 1502, 1508, 1549, 1617, 1620, 1637, 1640, 1676, 1687, 3004, 3022, 3032, 3040, 3078, 3085, 3089, 3097, 3160, 3169, 3173, 3176, 3178, 3180, 3195, 3207, 3207, 3207
Zero-point energy: 869.4 kJ/mol
Entropy at 298.15 K (vibrations below 60 cm^-1 counted as 60): 548.5 J/(mol K)
Rotational constants (GHz): 0.615, 0.125, 0.118

**C(=N/[C@@H]1CCc2nscc2C1)/c1nnno1, C9H9N5OS**

25
C(=N/[C@@H]1CCc2nscc2C1)/c1nnno1
C -2.142 1.535 0.865
N -0.888 1.659 0.714
C -0.085 0.606 0.112
C 0.388 -0.359 1.202
C 1.096 -1.555 0.571
C 2.107 -1.106 -0.442
N 3.040 -1.927 -0.889
S 3.955 -1.145 -2.007
C 3.109 0.324 -1.915
C 2.100 0.206 -0.996
C 1.118 1.256 -0.566
C -2.993 0.387 0.498
N -2.679 -0.830 0.160
N -3.897 -1.447 -0.027
N -4.854 -0.674 0.183
O -4.307 0.581 0.546
H -2.691 2.354 1.319
H -0.660 0.034 -0.622
H -0.464 -0.703 1.786
H 1.061 0.179 1.874
H 0.357 -2.190 0.076
H 1.585 -2.165 1.329
H 3.375 1.185 -2.508
H 0.794 1.857 -1.416
H 1.577 1.938 0.154

Harmonic vibrations (cm^-1): 29, 41, 57, 105, 163, 167, 213, 248, 271, 287, 353, 368, 445, 472, 495, 549, 572, 609, 664, 683, 686, 714, 743, 787, 794, 804, 838, 856, 868, 913, 934, 938, 971, 1024, 1040, 1050, 1088, 1094, 1126, 1146, 1157, 1206, 1238, 1273, 1292, 1307, 1328, 1351, 1370, 1400, 1415, 1422, 1433, 1462, 1484, 1487, 1501, 1564, 1576, 1685, 3035, 3040, 3044, 3049, 3090, 3102, 3108, 3147, 3235
Zero-point energy: 484.5 kJ/mol
Entropy at 298.15 K (vibrations below 60 cm^-1 counted as 60): 476.2 J/(mol K)
Rotational constants (GHz): 1.311, 0.220, 0.205

**C(=N\C1CNC1)/[C@@H]1CCCN1, C8H15N3**

26
C(=N\C1CNC1)/[C@@H]1CCCN1
C -0.165 -0.766 0.821
N -0.375 0.464 0.594
C 0.055 1.409 1.590
C 0.902 2.592 1.086
N 0.121 3.483 1.976
C -0.969 2.479 2.010
C -0.547 -1.843 -0.155
C 0.721 -2.503 -0.745
C 0.921 -1.733 -2.047
C -0.521 -1.568 -2.513
N -1.308 -1.325 -1.294
H 0.320 -1.105 1.744
H 0.514 0.928 2.459
H 1.972 2.570 1.283
H 0.720 2.753 0.020
H -0.135 4.370 1.564
H -1.454 2.364 2.977
H -1.718 2.605 1.225
H -1.128 -2.586 0.399
H 0.520 -3.553 -0.960
H 1.570 -2.455 -0.065
H 1.361 -0.756 -1.843
H 1.555 -2.259 -2.760
H -0.664 -0.752 -3.220
H -0.863 -2.488 -2.993
H -1.406 -0.327 -1.155

Harmonic vibrations (cm^-1): 35, 47, 91, 109, 124, 193, 269, 311, 367, 428, 483, 572, 586, 681, 740, 805, 821, 850, 894, 900, 920, 934, 965, 973, 980, 1010, 1020, 1025, 1034, 1051, 1110, 1124, 1128, 1172, 1184, 1194, 1220, 1229, 1262, 1269, 1274, 1298, 1322, 1327, 1346, 1355, 1363, 1373, 1378, 1420, 1491, 1500, 1502, 1505, 1522, 1530, 1717, 3004, 3020, 3021, 3027, 3028, 3033, 3050, 3056, 3102, 3103, 3104, 3105, 3116, 3514, 3539
Zero-point energy: 611.0 kJ/mol
Entropy at 298.15 K (vibrations below 60 cm^-1 counted as 60): 428.5 J/(mol K)
Rotational constants (GHz): 2.737, 0.499, 0.493